Calculated positions (Å) and forces (eV/Å, ±0.009), a distorted molecule. Atoms in the order of the SMILES, hydrogens last

# CC(=O)O[C@@H]1C=C1S

Energy above the relaxed shape: 1.097 eV

atom x y z Fx Fy Fz
C1 -0.576 2.080 1.128 0.362 0.093 4.184
C2 -0.188 0.702 0.898 0.158 -3.947 -1.105
O3 -0.508 -0.303 1.540 0.585 2.086 -0.883
O4 0.555 0.601 -0.263 -0.633 1.664 0.355
C5 0.995 -0.655 -0.694 3.847 -0.110 6.255
C6 0.916 -1.152 -1.984 3.054 2.000 -7.723
C7 0.095 -1.597 -1.185 -6.232 -4.649 2.997
S8 -1.271 -2.664 -0.781 1.131 0.424 -1.771
H9 0.311 2.698 1.118 0.019 0.293 -0.045
H10 -1.050 2.079 2.175 0.788 0.283 -1.498
H11 -1.289 2.436 0.477 -1.369 0.606 -1.729
H12 1.855 -1.036 0.047 -1.673 1.059 -1.522
H13 1.206 -1.009 -3.040 -0.009 -0.257 1.021
H14 -1.305 -2.282 0.448 -0.029 0.455 1.467